# Bonds broken and formed, computed (gas phase, 298.15 K, bond dissociation enthalpies in kJ/mol, ±2 kJ/mol)

CSC(=O)Cc1ccc(C)cc1 + ClCl -> Cc1ccc(CCl)cc1 + CSC(=O)Cl
Broken: C-C in CSC(=O)Cc1ccc(C)cc1 294, Cl-Cl in ClCl 242
Formed: C-Cl in Cc1ccc(CCl)cc1 300, C-Cl in CSC(=O)Cl 331
ΔH = 536 - 631 = -95 kJ/mol

COc1cc(Cl)oc1C1CC1 + [H][H] -> CO + Clc1ccc(C2CC2)o1
Broken: O-C in COc1cc(Cl)oc1C1CC1 432, H-H in [H][H] 435
Formed: O-H in CO 438, C-H in Clc1ccc(C2CC2)o1 501
ΔH = 867 - 939 = -72 kJ/mol